Calculated positions (pm), displacements from the relaxed shape (pm), forces (nN, ±0.014) and work on the way back, half of force times distance (zJ), a distorted molecule. Atoms in the order of the SMILES, hydrogens last

C#C/C=C/[C@H]1C[C@H]1C#C:

| atom | x (pm) | y (pm) | z (pm) | dx (pm) | dy (pm) | dz (pm) | Fx (nN) | Fy (nN) | Fz (nN) | work (zJ) |
| --- | --- | --- | --- | --- | --- | --- | --- | --- | --- | --- |
| C1 | -392.7 | 10.7 | -61.9 | -3.0 | 0.8 | -5.2 | 6.478 | 0.182 | 3.178 | 18 |
| C2 | -280.5 | 14.9 | -8.8 | -2.5 | -4.4 | 3.0 | -3.078 | 0.362 | -1.737 | 0 |
| C3 | -147.5 | 26.6 | 47.6 | -0.2 | -2.0 | 3.5 | 0.623 | 1.438 | -3.601 | 8 |
| C4 | -45.2 | 90.1 | -21.5 | 0.9 | -1.9 | -5.0 | -3.528 | -1.083 | 1.640 | 5 |
| C5 | 89.7 | 99.1 | 28.8 | -1.1 | -3.3 | -9.1 | 2.492 | 3.833 | 5.073 | 31 |
| C6 | 146.9 | 7.6 | 146.7 | 2.7 | 2.0 | 8.5 | -5.534 | -2.729 | -8.482 | 46 |
| C7 | 194.7 | 6.4 | -0.8 | -2.6 | 5.1 | 2.5 | 2.805 | -5.585 | -3.568 | 22 |
| C8 | 152.7 | -113.6 | -93.7 | -8.9 | -4.6 | -5.4 | 7.293 | 23.961 | 18.445 | 137 |
| C9 | 132.4 | -200.5 | -156.3 | 1.7 | 0.5 | 3.5 | -6.797 | -23.983 | -17.911 | 43 |
| H10 | -489.1 | 4.7 | -97.5 | -1.5 | 2.5 | -0.4 | -2.123 | -0.137 | -0.926 | -2 |
| H11 | -132.9 | -23.2 | 141.5 | -0.9 | -4.4 | 1.2 | 0.520 | 0.016 | 0.372 | 0 |
| H12 | -61.4 | 145.0 | -115.0 | 2.7 | 5.5 | -2.8 | -0.548 | -0.812 | 0.479 | 4 |
| H13 | 133.2 | 201.7 | 42.0 | 4.4 | -1.8 | -2.4 | -1.391 | -1.188 | -0.579 | 1 |
| H14 | 211.8 | 37.0 | 216.1 | 1.6 | -5.5 | 1.0 | 3.610 | 2.529 | 4.138 | 2 |
| H15 | 83.3 | -78.9 | 167.4 | 2.1 | -1.8 | 0.2 | 0.580 | 0.666 | 0.275 | 0 |
| H16 | 300.7 | 42.5 | -23.3 | 4.4 | 1.1 | -4.0 | -2.838 | -0.762 | 0.511 | 8 |
| H17 | 100.2 | -287.2 | -224.6 | -3.2 | -4.9 | -2.2 | 1.436 | 3.290 | 2.693 | 13 |

Sum of the work: 336 zJ. Energy above the relaxed shape: 329 zJ